A relaxed molecule: calculated positions (Å); atoms in no particular order

Br1: at (3.947, -1.755, -0.747)
C2: at (1.558, -0.253, -0.937)
H3: at (2.544, -0.953, -2.681)
C4: at (-1.324, 1.968, -0.722)
C5: at (-0.220, 0.500, 0.999)
H6: at (-2.225, -0.202, 0.843)
C7: at (-0.428, 1.776, 0.248)
H8: at (-1.405, 2.926, -1.213)
H9: at (-1.130, -0.898, -0.352)
H10: at (-0.255, 0.703, 2.072)
H11: at (0.772, 0.238, -1.498)
C12: at (-1.220, -0.605, 0.701)
N13: at (-1.035, -1.703, 1.638)
C14: at (2.514, -0.896, -1.607)
H15: at (0.233, 2.587, 0.530)
H16: at (-0.117, -2.111, 1.507)
H17: at (-1.713, -2.433, 1.465)
H18: at (-2.001, 1.190, -1.044)
S19: at (1.506, -0.081, 0.794)

SMILES: C=C[C@@H](CN)S/C=C\Br